# Computed bond lengths and angles (isolated molecules, atoms numbered as in the SMILES, hydrogens last)

## CCc1ccc(/N=C/c2ccc([C@@H](N)C(=O)OC(C)C)o2)c(S)n1

| bond | length (Å) |
| --- | --- |
| C1-C2 | 1.527 |
| C2-C3 | 1.501 |
| C3:C4 | 1.390 |
| C4:C5 | 1.389 |
| C5:C6 | 1.389 |
| C6-N7 | 1.402 |
| N7=C8 | 1.280 |
| C8-C9 | 1.438 |
| C9:C10 | 1.366 |
| C10:C11 | 1.425 |
| C11:C12 | 1.360 |
| C12-C13 | 1.492 |
| C13-N14 | 1.455 |
| C13-C15 | 1.528 |
| C15=O16 | 1.203 |
| C15-O17 | 1.338 |
| O17-C18 | 1.452 |
| C18-C19 | 1.510 |
| C18-C20 | 1.513 |
| C12:O21 | 1.356 |
| C6:C22 | 1.410 |
| C22-S23 | 1.757 |
| C22:N24 | 1.327 |
| N24:C3 | 1.341 |
| O21:C9 | 1.361 |

| angle | value (degrees) |
| --- | --- |
| C1-C2-C3 | 111.5 |
| C2-C3-C4 | 122.1 |
| C2-C3-N24 | 116.1 |
| C4-C3-N24 | 121.8 |
| C3-C4-C5 | 119.0 |
| C4-C5-C6 | 119.7 |
| C5-C6-N7 | 123.7 |
| C5-C6-C22 | 117.1 |
| N7-C6-C22 | 119.1 |
| C6-N7-C8 | 118.1 |
| N7-C8-C9 | 122.5 |
| C8-C9-C10 | 130.7 |
| C8-C9-O21 | 119.3 |
| C10-C9-O21 | 110.0 |

## CCc1ccc(/N=C/c2nccnn2)c2nnsc12

| bond | length (Å) |
| --- | --- |
| C1-C2 | 1.529 |
| C2-C3 | 1.501 |
| C3:C4 | 1.385 |
| C4:C5 | 1.403 |
| C5:C6 | 1.384 |
| C6-N7 | 1.402 |
| N7=C8 | 1.273 |
| C8-C9 | 1.476 |
| C9:N10 | 1.343 |
| N10:C11 | 1.318 |
| C11:C12 | 1.397 |
| C12:N13 | 1.325 |
| N13:N14 | 1.331 |
| C6:C15 | 1.414 |
| C15:N16 | 1.381 |
| N16:N17 | 1.270 |
| N17:S18 | 1.714 |
| S18:C19 | 1.709 |
| C19:C3 | 1.404 |
| N14:C9 | 1.334 |
| C19:C15 | 1.404 |

| angle | value (degrees) |
| --- | --- |
| C1-C2-C3 | 112.4 |
| C2-C3-C4 | 122.6 |
| C2-C3-C19 | 121.5 |
| C4-C3-C19 | 115.8 |
| C3-C4-C5 | 122.6 |
| C4-C5-C6 | 121.6 |
| C5-C6-N7 | 118.5 |
| C5-C6-C15 | 117.0 |
| N7-C6-C15 | 124.4 |
| C6-N7-C8 | 119.1 |
| N7-C8-C9 | 120.6 |
| C8-C9-N10 | 119.7 |
| C8-C9-N14 | 113.9 |
| N10-C9-N14 | 126.5 |